**Reaction enthalpies from bond strengths (calculated, gas phase, 298.15 K, bond dissociation enthalpies in kJ/mol, from a machine-learned potential, ±3 kJ/mol)**

C#Cc1nc2ccc(C=C)cc2[nH]1 + chlorine (ClCl) -> hydrogen chloride (Cl) + C#Cc1nc2cc(Cl)c(C=C)cc2[nH]1; broken H-C in C#Cc1nc2ccc(C=C)cc2[nH]1 470.8, Cl-Cl in chlorine (ClCl) 242.0; formed H-Cl in hydrogen chloride (Cl) 431.1, C-Cl in C#Cc1nc2cc(Cl)c(C=C)cc2[nH]1 397.8; ΔH 712.8 - 828.9 = -116.1 kJ/mol